# Conformers, calculated (gas phase, atoms numbered as in the SMILES, hydrogens last, ±0.1 kcal/mol)

## O=C(Nc1nnc[nH]1)N[C@@]12CCN[C@@H](B(O)O)[C@@H]1CN2

| conformer | shape | relative energy (kcal/mol) |
| --- | --- | --- |
| 1 | O1-C2-N3-C4 1°; C2-N3-C4-N5 180°; O1-C2-N9-C10 12°; C2-N9-C10-C11 -73°; N13-C14-B15-O16 -4°; hydrogen bond N8-H···O1 2.05 Å; hydrogen bond O16-H···N13 2.12 Å | 0.00 |
| 2 | O1-C2-N3-C4 -1°; C2-N3-C4-N5 -178°; O1-C2-N9-C10 -1°; C2-N9-C10-C11 75°; N13-C14-B15-O16 -163°; hydrogen bond N8-H···O1 2.06 Å; hydrogen bond O17-H···N13 2.14 Å | 5.92 |
| 3 | O1-C2-N3-C4 0°; C2-N3-C4-N5 -179°; O1-C2-N9-C10 -13°; C2-N9-C10-C11 76°; N13-C14-B15-O16 154°; hydrogen bond N8-H···O1 2.04 Å | 7.09 |
| 4 | O1-C2-N3-C4 4°; C2-N3-C4-N5 174°; O1-C2-N9-C10 18°; C2-N9-C10-C11 -180°; N13-C14-B15-O16 -14°; hydrogen bond N8-H···O1 2.05 Å | 10.79 |

## O=C(Nc1nnc[nH]1)N[C@@]12CCN[C@H](B(O)O)[C@@H]1CN2

| conformer | shape | relative energy (kcal/mol) |
| --- | --- | --- |
| 1 | O1-C2-N3-C4 2°; C2-N3-C4-N5 177°; O1-C2-N9-C10 9°; C2-N9-C10-C11 71°; N13-C14-B15-O16 18°; hydrogen bond N8-H···O1 2.06 Å; hydrogen bond O16-H···N13 2.19 Å | 0.00 |
| 2 | O1-C2-N3-C4 -178°; C2-N3-C4-N5 -1°; O1-C2-N9-C10 4°; C2-N9-C10-C11 76°; N13-C14-B15-O16 -164°; hydrogen bond N9-H···N5 1.94 Å; hydrogen bond O17-H···N13 2.16 Å | 1.18 |
| 3 | O1-C2-N3-C4 -175°; C2-N3-C4-N5 -1°; O1-C2-N9-C10 7°; C2-N9-C10-C11 -64°; N13-C14-B15-O16 21°; hydrogen bond N9-H···N5 1.98 Å; hydrogen bond O16-H···N13 2.22 Å | 1.78 |
| 4 | O1-C2-N3-C4 3°; C2-N3-C4-N5 177°; O1-C2-N9-C10 11°; C2-N9-C10-C11 71°; N13-C14-B15-O16 -29°; hydrogen bond N8-H···O1 2.06 Å | 7.66 |
| 5 | O1-C2-N3-C4 2°; C2-N3-C4-N5 180°; O1-C2-N9-C10 -14°; C2-N9-C10-C11 72°; N13-C14-B15-O16 -19°; hydrogen bond N8-H···O1 2.06 Å | 9.85 |

## O=C(Nc1nnc[nH]1)N[C@@]12CCN[C@H](B(O)O)[C@H]1CN2

| conformer | shape | relative energy (kcal/mol) |
| --- | --- | --- |
| 1 | O1-C2-N3-C4 2°; C2-N3-C4-N5 178°; O1-C2-N9-C10 18°; C2-N9-C10-C11 80°; N13-C14-B15-O16 8°; hydrogen bond N8-H···O1 2.04 Å; hydrogen bond N9-H···N13 2.07 Å; hydrogen bond N20-H···O1 2.23 Å | 0.00 |
| 2 | O1-C2-N3-C4 -3°; C2-N3-C4-N5 -176°; O1-C2-N9-C10 -21°; C2-N9-C10-C11 74°; N13-C14-B15-O16 -158°; N9 on C10 axial; N20 on C10 equatorial; B15 on C14 equatorial; C19 on C18 equatorial; hydrogen bond N8-H···O1 2.06 Å; hydrogen bond O17-H···N13 2.29 Å | 0.35 |
| 3 | O1-C2-N3-C4 -3°; C2-N3-C4-N5 -174°; O1-C2-N9-C10 -19°; C2-N9-C10-C11 74°; N13-C14-B15-O16 -169°; hydrogen bond N8-H···O1 2.07 Å; hydrogen bond O17-H···N13 2.11 Å | 1.76 |
| 4 | O1-C2-N3-C4 169°; C2-N3-C4-N5 10°; O1-C2-N9-C10 -17°; C2-N9-C10-C11 70°; N13-C14-B15-O16 152°; N9 on C10 axial; N20 on C10 equatorial; B15 on C14 equatorial; C19 on C18 equatorial; hydrogen bond N9-H···N5 1.91 Å | 7.05 |

## CP(C)C[C@@H](CC#N)C(=O)O

| conformer | shape | relative energy (kcal/mol) |
| --- | --- | --- |
| 1 | C1-P2-C4-C5 106°; P2-C4-C5-C6 -59°; C4-C5-C6-C7 -59°; C4-C5-C9-O10 32°; C5-C9-O11-H23 -178° | 0.00 |
| 2 | C1-P2-C4-C5 -69°; P2-C4-C5-C6 -176°; C4-C5-C6-C7 -174°; C4-C5-C9-O10 -74°; C5-C9-O11-H23 -177° | 0.00 |
| 3 | C1-P2-C4-C5 82°; P2-C4-C5-C6 170°; C4-C5-C6-C7 -61°; C4-C5-C9-O10 -60°; C5-C9-O11-H23 179° | 0.08 |
| 4 | C1-P2-C4-C5 -83°; P2-C4-C5-C6 -56°; C4-C5-C6-C7 -168°; C4-C5-C9-O10 -107°; C5-C9-O11-H23 -179° | 0.13 |
| 5 | C1-P2-C4-C5 -86°; P2-C4-C5-C6 -57°; C4-C5-C6-C7 -59°; C4-C5-C9-O10 60°; C5-C9-O11-H23 -180° | 0.46 |